## Bonds broken and formed (computed, gas phase, 298.15 K, bond dissociation enthalpies in kJ/mol, from a machine-learned potential, ±2 kJ/mol)

CNC(=O)CC(C)(C)C + S -> CC(C)(C)CC(=O)NCS + [H][H]; broken C-H in CNC(=O)CC(C)(C)C 391.2, S-H in S 380.5; formed C-S in CC(C)(C)CC(=O)NCS 290.2, H-H in [H][H] 435.4; ΔH 771.7 - 725.6 = 46.1 kJ/mol